# Calculated reaction enthalpies from bond strengths (isolated molecules, 298.15 K, bond dissociation enthalpies in kJ/mol, ±1.9 kJ/mol)

CC(O)CCS(C)(=O)=O + O → CC(O)CC(O)S(C)(=O)=O + [H][H]: ΔH 73.0 kJ/mol
  broken: C-H in CC(O)CCS(C)(=O)=O 415.4, O-H in O 496.4
  formed: C-O in CC(O)CC(O)S(C)(=O)=O 403.4, H-H in [H][H] 435.4

CC(S)CCBr + C → CCC(C)S + CBr: ΔH 20.8 kJ/mol
  broken: C-C in CC(S)CCBr 374.6, C-H in C 438.0
  formed: C-C in CCC(C)S 370.9, C-H in CBr 420.9

CC(S)CCC(=O)O + [H][H] → S + CCCCC(=O)O: ΔH -45.5 kJ/mol
  broken: S-C in CC(S)CCC(=O)O 313.2, H-H in [H][H] 435.4
  formed: S-H in S 380.5, C-H in CCCCC(=O)O 413.6